## Acidities, computed (isolated molecules, 298.15 K, machine-learned potential, ±0.5 kcal/mol)

### CS(=O)(=O)c1nc(CO)co1

ion formed	atom	deprotonation enthalpy (kcal/mol)
[CH2-]S(=O)(=O)c1nc(CO)co1	C	352.5
CS(=O)(=O)c1nc(C[O-])co1	O	359.3

### CS(=O)(=O)c1nc(Cc2ccccc2)co1

ion formed	atom	deprotonation enthalpy (kcal/mol)
[CH2-]S(=O)(=O)c1nc(Cc2ccccc2)co1	C	355.7

### CS(=O)(=O)c1nc(N)co1

ion formed	atom	deprotonation enthalpy (kcal/mol)
CS(=O)(=O)c1nc([NH-])co1	N	356.3
[CH2-]S(=O)(=O)c1nc(N)co1	C	357.1

### CSc1coc(CO)n1

ion formed	atom	deprotonation enthalpy (kcal/mol)
CSc1coc(C[O-])n1	O	366.1